Bond lengths and angles (calculated, isolated molecules, atoms numbered as in the SMILES, hydrogens last)

CS[C@H]1CC[C@H]2C[C@](S)(Cl)[C@@H](P(C)C)CCC[C@@H]2CN1C#N:

bond	length (Å)
C1-S2	1.805
S2-C3	1.813
C3-C4	1.524
C4-C5	1.549
C5-C6	1.536
C6-C7	1.540
C7-C8	1.537
C8-S9	1.811
C8-Cl10	1.826
C8-C11	1.537
C11-P12	1.870
P12-C13	1.840
P12-C14	1.837
C11-C15	1.544
C15-C16	1.528
C16-C17	1.531
C17-C18	1.540
C18-C19	1.530
C19-N20	1.465
N20-C21	1.333
C21#N22	1.164
N20-C3	1.468
C18-C6	1.557

angle	value (degrees)
C1-S2-C3	101.0
S2-C3-C4	108.9
S2-C3-N20	111.3
C4-C3-N20	110.0
C3-C4-C5	116.7
C4-C5-C6	117.0
C5-C6-C7	108.1
C5-C6-C18	113.0
C7-C6-C18	112.6
C6-C7-C8	116.1
C7-C8-S9	105.2
C7-C8-Cl10	105.3
C7-C8-C11	114.3
S9-C8-Cl10	110.1

CS[C@H]1CC[C@H]2C[C@@](S)(Cl)[C@H](P(C)C)CCC[C@@H]2CN1C#N:

bond	length (Å)
C1-S2	1.801
S2-C3	1.824
C3-C4	1.523
C4-C5	1.531
C5-C6	1.536
C6-C7	1.537
C7-C8	1.537
C8-S9	1.824
C8-Cl10	1.818
C8-C11	1.541
C11-P12	1.880
P12-C13	1.847
P12-C14	1.843
C11-C15	1.556
C15-C16	1.530
C16-C17	1.527
C17-C18	1.534
C18-C19	1.527
C19-N20	1.465
N20-C21	1.329
C21#N22	1.165
N20-C3	1.455
C18-C6	1.560

angle	value (degrees)
C1-S2-C3	99.2
S2-C3-C4	108.9
S2-C3-N20	113.6
C4-C3-N20	111.3
C3-C4-C5	116.1
C4-C5-C6	115.6
C5-C6-C7	107.7
C5-C6-C18	115.7
C7-C6-C18	111.6
C6-C7-C8	117.6
C7-C8-S9	111.7
C7-C8-Cl10	103.5
C7-C8-C11	114.1
S9-C8-Cl10	107.4

CS[C@H]1CC[C@H]2CCC[C@H]2S1:

bond	length (Å)
C1-S2	1.801
S2-C3	1.801
C3-C4	1.521
C4-C5	1.527
C5-C6	1.525
C6-C7	1.535
C7-C8	1.545
C8-C9	1.543
C9-C10	1.528
C10-S11	1.817
S11-C3	1.814
C10-C6	1.530

angle	value (degrees)
C1-S2-C3	99.9
S2-C3-C4	109.4
S2-C3-S11	109.5
C4-C3-S11	111.0
C3-C4-C5	111.6
C4-C5-C6	115.0
C5-C6-C7	115.8
C5-C6-C10	115.7
C7-C6-C10	103.8
C6-C7-C8	105.6
C7-C8-C9	105.9
C8-C9-C10	104.9
C9-C10-S11	107.9
C9-C10-C6	102.6

CS[C@H]1CC[C@@H]2CCC[C@H]2S1:

bond	length (Å)
C1-S2	1.801
S2-C3	1.802
C3-C4	1.525
C4-C5	1.530
C5-C6	1.516
C6-C7	1.528
C7-C8	1.548
C8-C9	1.550
C9-C10	1.524
C10-S11	1.802
S11-C3	1.820
C10-C6	1.523

angle	value (degrees)
C1-S2-C3	100.0
S2-C3-C4	108.9
S2-C3-S11	109.5
C4-C3-S11	112.4
C3-C4-C5	112.8
C4-C5-C6	111.9
C5-C6-C7	117.0
C5-C6-C10	112.7
C7-C6-C10	101.5
C6-C7-C8	104.5
C7-C8-C9	106.0
C8-C9-C10	103.6
C9-C10-S11	114.5
C9-C10-C6	103.2

CS[C@H]1CC[C@@H]2CCC[C@@H]2S1:

bond	length (Å)
C1-S2	1.802
S2-C3	1.802
C3-C4	1.521
C4-C5	1.525
C5-C6	1.527
C6-C7	1.530
C7-C8	1.546
C8-C9	1.546
C9-C10	1.535
C10-S11	1.808
S11-C3	1.814
C10-C6	1.532

angle	value (degrees)
C1-S2-C3	99.8
S2-C3-C4	109.5
S2-C3-S11	109.0
C4-C3-S11	111.3
C3-C4-C5	111.5
C4-C5-C6	114.2
C5-C6-C7	111.0
C5-C6-C10	112.8
C7-C6-C10	101.2
C6-C7-C8	105.0
C7-C8-C9	105.9
C8-C9-C10	104.8
C9-C10-S11	116.7
C9-C10-C6	104.4

CS[C@H]1CC[C@H]2CCCCC[C@@]2(Oc2nnn(C(=O)O)n2)CC1:

bond	length (Å)
C1-S2	1.800
S2-C3	1.816
C3-C4	1.532
C4-C5	1.530
C5-C6	1.537
C6-C7	1.538
C7-C8	1.528
C8-C9	1.525
C9-C10	1.527
C10-C11	1.529
C11-C12	1.528
C12-O13	1.479
O13-C14	1.313
C14:N15	1.366
N15:N16	1.304
N16:N17	1.320
N17-C18	1.441
C18=O19	1.184
C18-O20	1.324
N17:N21	1.339
C12-C22	1.531
C22-C23	1.527
C23-C3	1.528
C12-C6	1.535
N21:C14	1.324

angle	value (degrees)
C1-S2-C3	100.8
S2-C3-C4	105.7
S2-C3-C23	112.7
C4-C3-C23	113.7
C3-C4-C5	114.7
C4-C5-C6	115.3
C5-C6-C7	111.6
C5-C6-C12	114.3
C7-C6-C12	113.0
C6-C7-C8	112.9
C7-C8-C9	115.3
C8-C9-C10	115.5
C9-C10-C11	112.9
C10-C11-C12	117.0